Conformers (calculated, isolated molecules, atoms numbered as in the SMILES, hydrogens last, ±0.1 kcal/mol)

N#CC[C@H](CC=O)N=O:

conformer: shape, energy above the lowest (kcal/mol)
- 1: C2-C3-C4-C5 50°; C3-C4-C5-C6 71°; C4-C5-C6-O7 3°; C3-C4-N8-O9 -2°, 0.00
- 2: C2-C3-C4-C5 53°; C3-C4-C5-C6 68°; C4-C5-C6-O7 3°; C3-C4-N8-O9 135°, 0.54
- 3: C2-C3-C4-C5 -56°; C3-C4-C5-C6 -62°; C4-C5-C6-O7 -2°; C3-C4-N8-O9 -13°, 0.68
- 4: C2-C3-C4-C5 180°; C3-C4-C5-C6 69°; C4-C5-C6-O7 0°; C3-C4-N8-O9 -139°, 2.42
- 5: C2-C3-C4-C5 52°; C3-C4-C5-C6 173°; C4-C5-C6-O7 -5°; C3-C4-N8-O9 -72°, 2.70

C/C=C/C=C\C(N)=O:

- 1: C2-C3-C4-C5 -180°; C4-C5-C6-N7 -180°; C5-C6-N7-H16 -5°, 0.00
- 2: C2-C3-C4-C5 -177°; C4-C5-C6-N7 38°; C5-C6-N7-H16 169°, 2.01
- 3: C2-C3-C4-C5 -46°; C4-C5-C6-N7 -33°; C5-C6-N7-H16 174°, 5.22

C/C=C\C=C/C(N)=O:

- 1: C2-C3-C4-C5 -179°; C4-C5-C6-N7 180°; C5-C6-N7-H16 8°, 0.00
- 2: C2-C3-C4-C5 -174°; C4-C5-C6-N7 37°; C5-C6-N7-H16 19°, 1.57
- 3: C2-C3-C4-C5 -53°; C4-C5-C6-N7 -30°; C5-C6-N7-H16 16°, 3.11
- 4: C2-C3-C4-C5 49°; C4-C5-C6-N7 -167°; C5-C6-N7-H16 13°, 4.51

NC(=O)N1CCC[C@H](S(N)(=O)=O)CC1:

- 1: H15-N1-C2-O3 13°; N1-C2-N4-C5 -8°; C7-C8-S9-N10 -64°; C8-S9-N10-H24 122°, 0.00
- 2: H15-N1-C2-O3 13°; N1-C2-N4-C5 177°; C7-C8-S9-N10 62°; C8-S9-N10-H24 117°, 0.01
- 3: H15-N1-C2-O3 12°; N1-C2-N4-C5 176°; C7-C8-S9-N10 -64°; C8-S9-N10-H24 114°, 0.26
- 4: H15-N1-C2-O3 -149°; N1-C2-N4-C5 173°; C7-C8-S9-N10 -60°; C8-S9-N10-H24 -120°, 0.43
- 5: H15-N1-C2-O3 146°; N1-C2-N4-C5 -7°; C7-C8-S9-N10 176°; C8-S9-N10-H24 113°, 0.55

COC[C@H](C#N)CC#N:

- 1: C1-O2-C3-C4 -178°; O2-C3-C4-C5 67°; C3-C4-C7-C8 -59°, 0.00
- 2: C1-O2-C3-C4 -177°; O2-C3-C4-C5 -178°; C3-C4-C7-C8 56°, 0.15
- 3: C1-O2-C3-C4 178°; O2-C3-C4-C5 -176°; C3-C4-C7-C8 -172°, 0.94
- 4: C1-O2-C3-C4 176°; O2-C3-C4-C5 -65°; C3-C4-C7-C8 -63°, 1.38
- 5: C1-O2-C3-C4 -175°; O2-C3-C4-C5 68°; C3-C4-C7-C8 -171°, 1.68

COCC(=O)CC(=O)O:

- 1: C1-O2-C3-C4 -168°; O2-C3-C4-O5 -160°; C3-C4-C6-C7 55°; C4-C6-C7-O8 19°; C6-C7-O9-H17 -178°, 0.00
- 2: C1-O2-C3-C4 -180°; O2-C3-C4-O5 -178°; C3-C4-C6-C7 177°; C4-C6-C7-O8 -178°; C6-C7-O9-H17 -1°; hydrogen bond O9-H···O5 1.74 Å, 1.19
- 3: C1-O2-C3-C4 81°; O2-C3-C4-O5 -155°; C3-C4-C6-C7 49°; C4-C6-C7-O8 27°; C6-C7-O9-H17 -178°, 1.26